**Vibrations, computed (gas phase, harmonic)**

Cc1ccc(C[C@H](O)[C@@H](N)O)cc1, C10H15NO2

Frequencies (harmonic, cm-1): 21, 42, 53, 58, 106, 159, 205, 267, 287, 316, 330, 340, 368, 393, 416, 435, 475, 483, 532, 565, 651, 697, 728, 766, 821, 842, 857, 869, 884, 934, 966, 987, 1003, 1029, 1041, 1059, 1065, 1090, 1129, 1151, 1171, 1202, 1225, 1230, 1233, 1246, 1308, 1323, 1328, 1347, 1393, 1418, 1418, 1424, 1443, 1476, 1486, 1496, 1503, 1555, 1621, 1658, 1665, 3023, 3040, 3049, 3091, 3106, 3118, 3128, 3164, 3167, 3180, 3184, 3510, 3601, 3796, 3810
Zero-point energy: 631.4 kJ/mol
Entropy at 298.15 K (vibrations below 60 cm^-1 counted as 60): 483.3 J/(mol K)
Rotational constants (GHz): 2.323, 0.336, 0.328

Cc1ccc(C[C@H](O)[C@H](O)C(=O)O)cc1, C11H14O4

Frequencies (harmonic, cm-1): 12, 32, 47, 50, 67, 88, 132, 175, 226, 290, 326, 333, 363, 380, 387, 411, 419, 448, 482, 515, 556, 604, 651, 665, 697, 728, 744, 794, 821, 858, 864, 874, 912, 954, 966, 989, 1007, 1041, 1063, 1066, 1105, 1131, 1137, 1198, 1203, 1217, 1232, 1247, 1260, 1268, 1318, 1329, 1346, 1354, 1389, 1393, 1419, 1434, 1438, 1445, 1488, 1495, 1503, 1555, 1622, 1666, 1846, 3041, 3047, 3051, 3058, 3106, 3107, 3130, 3165, 3166, 3182, 3185, 3696, 3786, 3791
Zero-point energy: 625.6 kJ/mol
Entropy at 298.15 K (vibrations below 60 cm^-1 counted as 60): 516.0 J/(mol K)
Rotational constants (GHz): 1.515, 0.270, 0.251

Cc1ccc(C[C@H](O)[C@@H](O)C(=O)O)cc1, C11H14O4

Frequencies (harmonic, cm-1): 29, 35, 50, 56, 89, 102, 162, 172, 255, 292, 318, 332, 379, 386, 414, 437, 440, 465, 477, 509, 552, 577, 643, 651, 724, 752, 771, 795, 818, 856, 859, 864, 900, 966, 988, 1001, 1026, 1041, 1062, 1066, 1108, 1131, 1155, 1203, 1206, 1232, 1246, 1252, 1259, 1284, 1320, 1333, 1344, 1357, 1397, 1419, 1428, 1436, 1446, 1480, 1489, 1496, 1502, 1555, 1622, 1665, 1827, 3009, 3041, 3042, 3052, 3108, 3111, 3130, 3164, 3166, 3182, 3184, 3557, 3713, 3780
Zero-point energy: 626.5 kJ/mol
Entropy at 298.15 K (vibrations below 60 cm^-1 counted as 60): 508.4 J/(mol K)
Rotational constants (GHz): 1.597, 0.271, 0.253

Cc1ccc(C[C@H](O)[C@H](O)C(C)(C)C)cc1, C14H22O2

Frequencies (harmonic, cm-1): 6, 32, 39, 54, 80, 102, 141, 174, 205, 218, 258, 272, 286, 305, 314, 333, 335, 362, 374, 378, 393, 417, 455, 459, 475, 495, 547, 566, 651, 687, 728, 776, 789, 820, 853, 857, 873, 904, 948, 956, 964, 965, 984, 986, 1008, 1040, 1041, 1043, 1066, 1066, 1099, 1125, 1131, 1202, 1204, 1218, 1230, 1244, 1248, 1265, 1285, 1312, 1328, 1332, 1348, 1369, 1398, 1400, 1402, 1418, 1419, 1435, 1444, 1449, 1481, 1492, 1494, 1495, 1498, 1503, 1513, 1515, 1530, 1554, 1621, 1665, 2973, 3020, 3025, 3030, 3040, 3045, 3062, 3097, 3102, 3104, 3105, 3115, 3121, 3125, 3128, 3145, 3161, 3168, 3179, 3184, 3797, 3801
Zero-point energy: 880.9 kJ/mol
Entropy at 298.15 K (vibrations below 60 cm^-1 counted as 60): 554.7 J/(mol K)
Rotational constants (GHz): 1.389, 0.228, 0.215

Cc1ccc(C[C@H](O)[C@H](O)C2CC2)cc1, C13H18O2

Frequencies (harmonic, cm-1): 26, 31, 43, 57, 73, 107, 138, 174, 205, 268, 278, 302, 333, 372, 384, 417, 441, 452, 461, 479, 492, 565, 651, 677, 726, 776, 788, 816, 836, 857, 859, 869, 886, 927, 950, 966, 986, 988, 1009, 1041, 1051, 1064, 1066, 1076, 1089, 1123, 1131, 1138, 1172, 1202, 1202, 1208, 1224, 1233, 1246, 1257, 1294, 1312, 1326, 1346, 1358, 1366, 1393, 1418, 1431, 1444, 1474, 1480, 1490, 1497, 1502, 1523, 1555, 1621, 1665, 2981, 3009, 3039, 3054, 3106, 3109, 3128, 3143, 3152, 3163, 3166, 3176, 3180, 3184, 3230, 3246, 3795, 3800
Zero-point energy: 749.7 kJ/mol
Entropy at 298.15 K (vibrations below 60 cm^-1 counted as 60): 520.0 J/(mol K)
Rotational constants (GHz): 1.603, 0.256, 0.235